Electron affinities of radicals, calculated (isolated molecules, 298.15 K, from a machine-learned potential, ±2 kJ/mol):

radical	anion	electron affinity (kJ/mol)
COc1cccc([N]CCO)c1	COc1cccc([N-]CCO)c1	193.2
COc1cccc(NCC[O])c1	COc1cccc(NCC[O-])c1	239.2
COc1cccc([N]CN(C)C)c1	COc1cccc([N-]CN(C)C)c1	177.7
COc1cccc([N]CN)c1	COc1cccc([N-]CN)c1	170.8
COc1cccc(NC[NH])c1	COc1cccc(NC[NH-])c1	138.3
COc1cccc([N]CNC(C)=O)c1	COc1cccc([N-]CNC(C)=O)c1	195.9
COc1cccc(NC[N]C(C)=O)c1	COc1cccc(NC[N-]C(C)=O)c1	289.8
[CH2]C(=O)NCNc1cccc(OC)c1	[CH2-]C(=O)NCNc1cccc(OC)c1	178.6
COc1cccc([N]COC(C)=O)c1	COc1cccc([N-]COC(C)=O)c1	205.8
[CH2]C(=O)OCNc1cccc(OC)c1	[CH2-]C(=O)OCNc1cccc(OC)c1	199.7
COc1cccc([N]CS(C)(=O)=O)c1	COc1cccc([N-]CS(C)(=O)=O)c1	221.0
COc1cccc(N[CH]S(C)(=O)=O)c1	COc1cccc(N[CH-]S(C)(=O)=O)c1	171.0
[CH2]S(=O)(=O)CNc1cccc(OC)c1	[CH2-]S(=O)(=O)CNc1cccc(OC)c1	240.5
COc1cccc([N]CS)c1	COc1cccc([N-]CS)c1	196.6
COc1cccc(NC[S])c1	COc1cccc(NC[S-])c1	238.9
COc1cccc([N]C[N+](=O)[O-])c1	COc1cccc([N-]C[N+](=O)[O-])c1	241.4
COc1cccc([N]Cc2ccccc2)c1	COc1cccc([N-]Cc2ccccc2)c1	179.7
[CH2]S(=O)(=O)CNc1cccc(Br)c1	[CH2-]S(=O)(=O)CNc1cccc(Br)c1	253.9
CS(=O)(=O)[CH]Nc1cccc(Br)c1	CS(=O)(=O)[CH-]Nc1cccc(Br)c1	195.1
CS(=O)(=O)C[N]c1cccc(Br)c1	CS(=O)(=O)C[N-]c1cccc(Br)c1	256.5
[CH2]S(=O)(=O)CNc1cccc(C#N)c1	[CH2-]S(=O)(=O)CNc1cccc(C#N)c1	267.8
CS(=O)(=O)[CH]Nc1cccc(C#N)c1	CS(=O)(=O)[CH-]Nc1cccc(C#N)c1	213.0
CS(=O)(=O)C[N]c1cccc(C#N)c1	CS(=O)(=O)C[N-]c1cccc(C#N)c1	278.3
[CH2]S(=O)(=O)CNc1cccc(C(F)(F)F)c1	[CH2-]S(=O)(=O)CNc1cccc(C(F)(F)F)c1	258.7
CS(=O)(=O)[CH]Nc1cccc(C(F)(F)F)c1	CS(=O)(=O)[CH-]Nc1cccc(C(F)(F)F)c1	202.3
CS(=O)(=O)C[N]c1cccc(C(F)(F)F)c1	CS(=O)(=O)C[N-]c1cccc(C(F)(F)F)c1	264.0